Acidities of CC(=O)OC(CO)c1ccco1, computed (gas phase, 298.15 K, machine-learned potential, ±0.5 kcal/mol)

ion formed	atom	deprotonation enthalpy (kcal/mol)
[CH2-]C(=O)OC(CO)c1ccco1	C	361.1
CC(=O)OC(C[O-])c1ccco1	O	369.5